# Calculated geometry and vibrations of F[C@H]1C[C@H](Oc2cccnn2)C[C@@H]2NCN[C@@H]12, C11H15FN4O (isolated molecules, Å, at the energy minimum)

Harmonic vibrations (cm^-1): 40, 52, 58, 97, 147, 160, 172, 216, 252, 261, 298, 354, 362, 388, 426, 469, 509, 547, 576, 625, 643, 657, 670, 734, 755, 815, 827, 836, 863, 885, 891, 917, 938, 942, 973, 1006, 1006, 1023, 1035, 1038, 1056, 1067, 1093, 1112, 1120, 1129, 1155, 1158, 1182, 1185, 1216, 1239, 1257, 1273, 1287, 1301, 1324, 1336, 1348, 1368, 1379, 1386, 1397, 1412, 1418, 1428, 1432, 1441, 1475, 1479, 1486, 1505, 1536, 1600, 1639, 2976, 3017, 3046, 3050, 3055, 3085, 3090, 3102, 3111, 3119, 3195, 3208, 3222, 3494, 3558
Zero-point energy: 167.3 kcal/mol
Entropy at 298.15 K (vibrations below 60 cm^-1 counted as 60): 494.6 J/(mol K)
Rotational constants (GHz): 1.140, 0.235, 0.215

32
F[C@H]1C[C@H](Oc2cccnn2)C[C@@H]2NCN[C@@H]12
F -1.870 -2.293 0.835
C -0.803 -1.859 1.630
C 0.447 -1.741 0.772
C 0.364 -0.608 -0.246
O 1.660 -0.577 -0.873
C 1.754 -0.004 -2.083
C 3.029 -0.002 -2.675
C 3.122 0.575 -3.911
C 1.950 1.107 -4.469
N 0.777 1.074 -3.863
N 0.679 0.511 -2.649
C 0.021 0.737 0.389
C -1.292 0.540 1.120
N -1.817 1.665 1.892
C -2.516 1.063 3.067
N -2.355 -0.394 2.997
C -1.138 -0.512 2.207
H -0.676 -2.611 2.408
H 0.626 -2.684 0.257
H 1.297 -1.558 1.433
H -0.380 -0.842 -1.007
H 3.867 -0.443 -2.157
H 4.059 0.624 -4.447
H 1.951 1.577 -5.442
H -0.052 1.498 -0.386
H 0.802 1.030 1.095
H -2.031 0.165 0.399
H -2.460 2.211 1.337
H -3.571 1.329 3.102
H -2.037 1.421 3.977
H -3.113 -0.784 2.447
H -0.297 -0.216 2.845